Geometry, calculated (gas phase, Å, at the energy minimum):

25
C10H9F3O3
H 0.543 0.585 -1.811
C 0.547 1.148 -0.879
F 2.615 3.831 -1.674
H 1.242 -2.419 -0.111
C -0.732 -3.255 -0.008
C 0.673 0.990 1.591
C -2.508 -1.694 0.437
H 1.783 -0.200 0.224
C -1.587 -0.655 0.484
H -0.391 1.686 -0.758
H -0.395 -4.264 -0.196
C -2.083 -2.996 0.190
H -1.918 0.354 0.692
C 0.190 -2.216 0.038
H 1.350 1.021 3.329
O -0.090 1.898 1.791
H -3.557 -1.489 0.597
C 1.531 3.083 -1.760
F 0.466 3.854 -1.528
H -2.801 -3.803 0.156
F 1.419 2.647 -3.022
C 0.780 0.219 0.294
O 1.642 2.078 -0.883
O 1.510 0.508 2.526
C -0.230 -0.910 0.282
SMILES: O=C(O)[C@H](COC(F)(F)F)c1ccccc1

36
C12H18FNO3S
H -3.572 -1.629 1.346
C -1.883 -4.809 1.151
C -2.352 -2.452 -0.218
C -0.953 -0.884 -1.270
H 4.052 1.555 1.404
C 2.679 2.263 -0.102
C 2.990 1.784 1.312
H 2.746 2.534 2.063
S -2.979 -4.092 -0.033
H 2.426 0.880 1.538
F -0.058 -0.547 -2.203
C 0.742 3.774 0.576
H -0.268 4.086 0.314
H -0.919 1.869 -1.489
C -1.425 0.098 -0.398
C -1.405 -2.182 -1.200
H 4.178 1.006 -1.028
O 0.457 1.433 -0.017
C -2.808 -1.432 0.607
C 3.115 1.225 -1.129
H -1.948 -4.249 2.079
O -2.787 -4.770 -1.280
H 0.749 3.493 1.628
H -2.229 -5.831 1.295
H 1.400 4.632 0.438
N -2.349 -0.181 0.522
H -1.499 2.125 0.178
C 1.206 2.615 -0.289
H 2.936 1.576 -2.146
H 1.054 2.875 -1.346
H -0.873 -4.801 0.751
H -1.059 -2.944 -1.883
H 2.559 0.298 -0.991
C -0.880 1.492 -0.459
H 3.235 3.187 -0.287
O -4.276 -3.999 0.566
SMILES: CC(C)[C@H](C)OCc1ncc(S(C)(=O)=O)cc1F

17
C7H7NO2
C -0.511 3.005 -0.598
C 0.359 -0.251 0.513
H -0.673 3.784 -1.302
C -0.679 -0.723 -0.505
H -0.766 -0.011 -1.328
C -0.398 -2.090 -1.065
H 0.704 1.357 1.879
H 0.744 -2.011 1.174
C -0.071 1.066 1.172
C -0.315 2.137 0.213
H -1.658 -0.764 -0.016
O 0.436 -2.845 -0.620
H -0.974 0.850 1.743
C 1.658 -0.051 -0.180
H -1.020 -2.394 -1.922
O 0.501 -1.165 1.573
N 2.662 0.105 -0.730
SMILES: C#CC[C@](O)(C#N)CC=O

28
C8H17ClN2
H 3.429 0.500 0.521
C 2.881 -0.211 1.137
N 0.114 0.975 0.612
H 2.516 0.312 2.036
H -2.933 1.069 -2.002
H -0.433 1.541 -2.076
H -0.370 -1.320 -1.067
C 0.963 0.186 -0.271
H 3.574 -0.982 1.471
H 0.621 1.304 1.417
C -2.238 1.112 0.009
H -1.447 0.844 1.973
H 1.666 0.894 -0.719
H -2.576 -0.509 -1.328
H 0.887 -0.773 -2.144
C 1.112 -1.787 1.187
H -2.085 2.188 -0.022
H 0.334 -2.290 0.619
C -0.842 0.528 -2.057
H 0.657 -1.331 2.079
Cl -3.881 0.869 0.707
C 0.160 -0.429 -1.410
H 1.820 -2.543 1.525
H -0.988 0.228 -3.095
H -1.324 -0.582 0.959
C -1.217 0.507 0.964
C -2.217 0.522 -1.388
N 1.818 -0.823 0.360
SMILES: CN(C)[C@H]1CCC[C@@H](Cl)CN1